## Tautomeric equilibria (calculated, gas phase, 298.15 K, ±0.03 eV)

| tautomer A | tautomer B | ΔH (A to B) (eV) | ΔG (A to B) (eV) |
| --- | --- | --- | --- |
| CC(C=O)S(C)(=O)=O | CC(=CO)S(C)(=O)=O | 0.064 | 0.103 |
| Oc1ccc2c(C(F)(F)F)c[nH]c2c1 | O=C1C=CC2C(C(F)(F)F)=CN=C2C1 | 1.428 | 1.412 |
| Oc1ccc2c(C(F)(F)F)c[nH]c2c1 | O=C1CC=C2C(C(F)(F)F)=CN=C2C1 | 1.268 | 1.237 |
| Oc1ccc2c(C(F)(F)F)c[nH]c2c1 | OC1=CC2=NC=C(C(F)(F)F)C2C=C1 | 1.618 | 1.615 |
| Oc1ccc2c(C(F)(F)F)c[nH]c2c1 | OC1=CC2=NC=C(C(F)(F)F)C2=CC1 | 1.251 | 1.240 |